# Computed effects of one substituent (gas phase, 298.15 K, ±0.5 kcal/mol)

## Bond dissociation enthalpy

{"substituent": "formyl", "molecule": "C#CCCOCC=O", "product": "C#CCCO[CH]C=O + [H]", "bond_dissociation_enthalpy_kcal_per_mol": 83.9}
{"substituent": "phenyl", "molecule": "C#CCCOCc1ccccc1", "product": "C#CCCO[CH]c1ccccc1 + [H]", "bond_dissociation_enthalpy_kcal_per_mol": 84.7}
{"substituent": "4-aminophenyl", "molecule": "C#CCCOCc1ccc(N)cc1", "product": "C#CCCO[CH]c1ccc(N)cc1 + [H]", "bond_dissociation_enthalpy_kcal_per_mol": 85.0}
{"substituent": "carboxy", "molecule": "C#CCCOCC(=O)O", "product": "C#CCCO[CH]C(=O)O + [H]", "bond_dissociation_enthalpy_kcal_per_mol": 88.2}
{"substituent": "dimethylphosphino", "molecule": "C#CCCOCP(C)C", "product": "C#CCCO[CH]P(C)C + [H]", "bond_dissociation_enthalpy_kcal_per_mol": 92.1}
{"substituent": "methyl", "molecule": "C#CCCOCC", "product": "C#CCCO[CH]C + [H]", "bond_dissociation_enthalpy_kcal_per_mol": 95.3}
{"substituent": "isopropyl", "molecule": "C#CCCOCC(C)C", "product": "C#CCCO[CH]C(C)C + [H]", "bond_dissociation_enthalpy_kcal_per_mol": 95.9}
{"substituent": "H", "molecule": "C#CCCOC", "product": "C#CCCO[CH2] + [H]", "bond_dissociation_enthalpy_kcal_per_mol": 96.5}
{"substituent": "methoxy", "molecule": "C#CCCOCOC", "product": "C#CCCO[CH]OC + [H]", "bond_dissociation_enthalpy_kcal_per_mol": 97.2}

{"substituent": "2-furyl", "molecule": "C(=Cc1ccco1)=Cc1ccco1", "product": "[C](=C=Cc1ccco1)c1ccco1 + [H]", "bond_dissociation_enthalpy_kcal_per_mol": 79.3}
{"substituent": "2-thienyl", "molecule": "C(=Cc1ccco1)=Cc1cccs1", "product": "[C](=C=Cc1cccs1)c1ccco1 + [H]", "bond_dissociation_enthalpy_kcal_per_mol": 79.7}
{"substituent": "4-methylphenyl", "molecule": "Cc1ccc(C=C=Cc2ccco2)cc1", "product": "Cc1ccc(C=C=[C]c2ccco2)cc1 + [H]", "bond_dissociation_enthalpy_kcal_per_mol": 80.9}
{"substituent": "4-chlorophenyl", "molecule": "Clc1ccc(C=C=Cc2ccco2)cc1", "product": "Clc1ccc(C=C=[C]c2ccco2)cc1 + [H]", "bond_dissociation_enthalpy_kcal_per_mol": 81.0}
{"substituent": "acetyl", "molecule": "CC(=O)C=C=Cc1ccco1", "product": "CC(=O)C=C=[C]c1ccco1 + [H]", "bond_dissociation_enthalpy_kcal_per_mol": 84.0}
{"substituent": "dihydroxyboryl", "molecule": "OB(O)C=C=Cc1ccco1", "product": "OB(O)C=C=[C]c1ccco1 + [H]", "bond_dissociation_enthalpy_kcal_per_mol": 84.9}
{"substituent": "methyl", "molecule": "CC=C=Cc1ccco1", "product": "CC=C=[C]c1ccco1 + [H]", "bond_dissociation_enthalpy_kcal_per_mol": 85.7}
{"substituent": "H", "molecule": "C=C=Cc1ccco1", "product": "C=C=[C]c1ccco1 + [H]", "bond_dissociation_enthalpy_kcal_per_mol": 86.0}
{"substituent": "isopropyl", "molecule": "CC(C)C=C=Cc1ccco1", "product": "CC(C)C=C=[C]c1ccco1 + [H]", "bond_dissociation_enthalpy_kcal_per_mol": 86.2}
{"substituent": "2-oxopropyl", "molecule": "CC(=O)CC=C=Cc1ccco1", "product": "CC(=O)CC=C=[C]c1ccco1 + [H]", "bond_dissociation_enthalpy_kcal_per_mol": 86.4}

## Diels-Alder reaction with 1,3-butadiene with C=CC=C

{"substituent": "2-oxopropyl", "molecule": "C=CC(CCO)OC(=O)CCC(C)=O", "product": "CC(=O)CCC(=O)OC(CCO)C1CC=CCC1", "reaction_enthalpy_kcal_per_mol": -42.7}
{"substituent": "4-cyanophenyl", "molecule": "C=CC(CCO)OC(=O)Cc1ccc(C#N)cc1", "product": "N#Cc1ccc(CC(=O)OC(CCO)C2CC=CCC2)cc1", "reaction_enthalpy_kcal_per_mol": -40.8}
{"substituent": "H", "molecule": "C=CC(CCO)OC(C)=O", "product": "CC(=O)OC(CCO)C1CC=CCC1", "reaction_enthalpy_kcal_per_mol": -40.5}
{"substituent": "4-methoxyphenyl", "molecule": "C=CC(CCO)OC(=O)Cc1ccc(OC)cc1", "product": "COc1ccc(CC(=O)OC(CCO)C2CC=CCC2)cc1", "reaction_enthalpy_kcal_per_mol": -38.9}
{"substituent": "hydroxy", "molecule": "C=CC(CCO)OC(=O)CO", "product": "O=C(CO)OC(CCO)C1CC=CCC1", "reaction_enthalpy_kcal_per_mol": -38.3}
{"substituent": "methylsulfonyl", "molecule": "C=CC(CCO)OC(=O)CS(C)(=O)=O", "product": "CS(=O)(=O)CC(=O)OC(CCO)C1CC=CCC1", "reaction_enthalpy_kcal_per_mol": -38.3}